## Geometry, calculated (isolated molecules, Å, at the energy minimum)

### CC(=O)OCOCCCO, C6H12O4

22
CC(=O)OCOCCCO C6H12O4
O 1.178 -0.667 -1.023
C 1.080 -1.608 -0.012
C 1.842 0.546 -0.659
H 0.129 2.176 -1.995
O 0.090 -1.268 0.959
O -1.237 0.938 -1.043
H 2.656 0.314 0.034
C -0.246 1.948 -0.990
H 0.530 1.276 0.892
H -0.827 0.145 -1.400
H -1.817 -1.286 2.620
O -1.471 -2.114 -0.427
H 2.006 -1.675 0.557
H 0.816 -2.551 -0.479
H -3.137 -1.470 1.426
H -0.751 2.839 -0.620
C -1.190 -1.550 0.596
H 2.279 0.917 -1.585
H -2.207 0.038 1.516
C -2.158 -1.046 1.616
C 0.917 1.599 -0.074
H 1.517 2.498 0.091

Rotational constants (GHz): 1.800, 1.077, 0.854

### Cl/C=C/C=C/CCl, C5H6Cl2

13
Cl/C=C/C=C/CCl C5H6Cl2
C -2.347 -0.378 -1.096
Cl -3.521 -1.483 -1.696
H -0.462 1.225 -0.126
C -1.167 -0.772 -0.611
H 2.963 0.696 0.359
C 2.006 0.794 0.864
H -0.922 -1.826 -0.587
Cl 2.351 0.517 2.607
C 1.009 -0.186 0.367
H -2.653 0.656 -1.148
H 1.288 -1.232 0.403
H 1.648 1.814 0.771
C -0.191 0.175 -0.108

Rotational constants (GHz): 10.260, 0.417, 0.411